## Bond lengths and angles, calculated (isolated molecules, atoms numbered as in the SMILES, hydrogens last)

### O=C(Nc1cnccn1)c1nnon1

bond	length (Å)
O1=C2	1.209
C2-N3	1.361
N3-C4	1.399
C4:C5	1.401
C5:N6	1.330
N6:C7	1.334
C7:C8	1.387
C8:N9	1.332
C2-C10	1.494
C10:N11	1.379
N11:N12	1.253
N12:O13	1.395
O13:N14	1.348
N9:C4	1.328
N14:C10	1.299

angle	value (degrees)
O1-C2-N3	126.6
O1-C2-C10	121.6
N3-C2-C10	111.8
C2-N3-C4	127.5
N3-C4-C5	124.3
N3-C4-N9	113.2
C5-C4-N9	122.5
C4-C5-N6	120.4
C5-N6-C7	117.3
N6-C7-C8	121.6
C7-C8-N9	121.8
C8-N9-C4	116.3
C2-C10-N11	124.0
C2-C10-N14	124.4

### CC(C)/C=C/C=C/C=C/Oc1ccccc1

bond	length (Å)
C1-C2	1.528
C2-C3	1.528
C2-C4	1.497
C4=C5	1.341
C5-C6	1.447
C6=C7	1.347
C7-C8	1.444
C8=C9	1.338
C9-O10	1.366
O10-C11	1.372
C11:C12	1.391
C12:C13	1.387
C13:C14	1.393
C14:C15	1.388
C15:C16	1.393
C16:C11	1.390

angle	value (degrees)
C1-C2-C3	110.3
C1-C2-C4	110.5
C3-C2-C4	110.6
C2-C4-C5	124.9
C4-C5-C6	124.1
C5-C6-C7	123.7
C6-C7-C8	123.9
C7-C8-C9	122.3
C8-C9-O10	121.0
C9-O10-C11	117.3
O10-C11-C12	116.3
O10-C11-C16	122.8
C12-C11-C16	120.8
C11-C12-C13	119.4

### CC(C)/C=C/C=C\C=C/Oc1ccccc1

bond	length (Å)
C1-C2	1.528
C2-C3	1.528
C2-C4	1.497
C4=C5	1.341
C5-C6	1.449
C6=C7	1.351
C7-C8	1.447
C8=C9	1.340
C9-O10	1.367
O10-C11	1.373
C11:C12	1.391
C12:C13	1.387
C13:C14	1.393
C14:C15	1.388
C15:C16	1.393
C16:C11	1.390

angle	value (degrees)
C1-C2-C3	110.3
C1-C2-C4	110.5
C3-C2-C4	110.6
C2-C4-C5	125.1
C4-C5-C6	123.1
C5-C6-C7	126.4
C6-C7-C8	125.6
C7-C8-C9	123.9
C8-C9-O10	121.3
C9-O10-C11	117.2
O10-C11-C12	116.5
O10-C11-C16	122.6
C12-C11-C16	120.9
C11-C12-C13	119.4

### CC(=O)NC/C=C\c1cccc(C(C)(C)C)c1

bond	length (Å)
C1-C2	1.508
C2=O3	1.221
C2-N4	1.357
N4-C5	1.450
C5-C6	1.508
C6=C7	1.340
C7-C8	1.476
C8:C9	1.394
C9:C10	1.390
C10:C11	1.389
C11:C12	1.400
C12-C13	1.526
C13-C14	1.527
C13-C15	1.533
C13-C16	1.533
C12:C17	1.393
C17:C8	1.399

angle	value (degrees)
C1-C2-O3	122.4
C1-C2-N4	114.9
O3-C2-N4	122.7
C2-N4-C5	122.4
N4-C5-C6	112.0
C5-C6-C7	126.9
C6-C7-C8	127.0
C7-C8-C9	120.0
C7-C8-C17	120.8
C9-C8-C17	119.1
C8-C9-C10	119.8
C9-C10-C11	120.3
C10-C11-C12	121.2
C11-C12-C13	119.8

### N#C[C@H]1CC[C@H](/N=N/[C@H]2CCCc3[nH]ccc3N2)CN1

bond	length (Å)
N1#C2	1.156
C2-C3	1.468
C3-C4	1.533
C4-C5	1.524
C5-C6	1.523
C6-N7	1.462
N7=N8	1.237
N8-C9	1.476
C9-C10	1.525
C10-C11	1.526
C11-C12	1.528
C12-C13	1.489
C13:N14	1.377
N14:C15	1.366
C15:C16	1.374
C16:C17	1.423
C17-N18	1.407
C6-C19	1.529
C19-N20	1.458
N20-C3	1.459
N18-C9	1.442
C17:C13	1.376

angle	value (degrees)
N1-C2-C3	177.4
C2-C3-C4	110.3
C2-C3-N20	109.2
C4-C3-N20	114.0
C3-C4-C5	109.6
C4-C5-C6	110.5
C5-C6-N7	108.5
C5-C6-C19	110.1
N7-C6-C19	108.2
C6-N7-N8	113.1
N7-N8-C9	114.3
N8-C9-C10	106.9
N8-C9-N18	112.5
C10-C9-N18	113.4

### O=Cc1ccc[nH]1

bond	length (Å)
O1=C2	1.218
C2-C3	1.445
C3:C4	1.385
C4:C5	1.411
C5:C6	1.382
C6:N7	1.357
N7:C3	1.368

angle	value (degrees)
O1-C2-C3	123.2
C2-C3-C4	131.5
C2-C3-N7	120.8
C4-C3-N7	107.7
C3-C4-C5	107.2
C4-C5-C6	107.1
C5-C6-N7	108.3
C6-N7-C3	109.7